Geometry, calculated (gas phase, Å, at the energy minimum)

23
C10H11ClO
O 2.3993 0.1876 -1.4863
C 0.8335 0.5029 0.3213
C 0.1596 -0.6303 0.0857
C 3.7416 1.9693 -1.3653
H -1.6016 0.9273 1.6375
H 4.5329 2.6626 -1.5863
H -3.4385 -2.2892 1.3186
C 1.9749 0.9520 -0.4402
H 0.5376 1.1591 1.1299
Cl -3.4327 -2.8346 -0.9640
C -1.8716 -0.1176 1.6350
C -3.5086 -1.6892 0.4148
C 3.4702 0.8221 -2.0330
C 2.7664 2.0562 -0.3238
H 0.4886 -1.2779 -0.7188
H -0.9768 -2.0844 1.2241
H 2.6622 2.8288 0.4174
C -2.4058 -0.6880 0.3471
C -1.0335 -1.0735 0.8368
H -2.2985 -0.4780 2.5595
H -4.4886 -1.2228 0.3690
H -2.4323 -0.0184 -0.5016
H 3.9214 0.3359 -2.8776
SMILES: ClC[C@H]1C[C@@H]1/C=C/c1ccco1

23
C10H11ClO
H 0.1650 -1.3113 -2.9208
Cl 3.5802 -1.1196 -3.1723
C 1.5094 0.1494 -1.9499
C -0.4194 1.2556 -0.6775
C -1.1079 -1.2856 2.7457
C -1.9039 0.7881 2.7860
H -0.7860 -2.3028 2.8691
H -2.3884 1.7016 3.0827
O -0.7629 -0.6936 1.5704
H -1.4752 2.4568 0.6527
H 0.1762 -0.8304 -0.4835
H -0.2391 0.4308 -3.2771
H 3.2684 -0.5397 -0.9228
H -0.3826 2.0861 -1.3748
C 2.5824 -0.8562 -1.7027
C -1.2559 0.5803 1.6028
C 0.2329 0.0228 -1.1399
C -1.8065 -0.4281 3.5278
C -1.0489 1.4757 0.4890
H 2.1601 -1.8231 -1.4416
H -2.2005 -0.6362 4.5060
C 0.2484 -0.2763 -2.6229
H 1.8542 1.1555 -2.1464
SMILES: ClC[C@H]1C[C@@H]1/C=C\c1ccco1

29
C13H15Cl
H -2.4228 1.3579 -2.4763
C -0.7993 0.5067 -3.5931
H 2.3683 -1.4311 -0.0403
C 0.2840 -0.3662 -3.5541
C -0.1782 -0.8662 -1.2290
H 1.4301 -1.7282 -2.3621
C -1.2647 0.0055 -1.2807
C 0.1780 -1.5807 0.0499
C -1.5370 1.9560 2.4748
C 1.5278 -1.1677 0.5886
C 0.5886 -1.0467 -2.3816
H -1.6571 2.4408 3.4391
H -1.4640 2.7047 1.6922
H 0.8884 -0.5185 -4.4376
H -1.0372 1.0372 -4.5043
C -1.5748 0.6873 -2.4543
H 0.4567 1.8249 0.7223
Cl -3.0834 1.0688 2.1932
C -0.3879 1.0162 2.4440
C 1.6878 0.1387 1.3420
H 2.6322 0.6359 1.1628
H -0.5902 -1.3806 0.7974
H -1.8720 0.1516 -0.3960
C 0.5432 1.0608 1.4894
H 2.7373 -1.4837 2.4404
H 0.9359 -1.4572 2.6937
H 0.1848 -2.6606 -0.1175
H -0.3465 0.2693 3.2274
C 1.7719 -1.1750 2.0696
SMILES: ClC/C=C/[C@H]1C[C@H]1Cc1ccccc1